Vibrations (calculated, isolated molecules, harmonic)

C=C/C=C(\NC(C)=O)C(=O)C(=C)C, C10H13NO2

Vibrational wavenumbers, cm⁻¹: 27, 43, 65, 74, 85, 103, 117, 163, 201, 204, 239, 292, 295, 350, 359, 409, 436, 496, 553, 598, 613, 633, 679, 693, 710, 817, 840, 915, 926, 940, 956, 962, 992, 1009, 1018, 1034, 1058, 1075, 1078, 1171, 1241, 1272, 1327, 1342, 1388, 1406, 1416, 1447, 1463, 1480, 1483, 1496, 1502, 1526, 1641, 1669, 1686, 1694, 1768, 3045, 3058, 3115, 3137, 3142, 3147, 3149, 3160, 3195, 3218, 3242, 3248, 3567
Zero-point energy: 556 kJ/mol
Entropy at 298.15 K (vibrations below 60 cm^-1 counted as 60): 508.2 J/(mol K)
Rotational constants (GHz): 1.000, 0.562, 0.405

O=[N+]([O-])c1ccc(-c2ccc(S)[nH]2)cc1, C10H8N2O2S

Vibrational wavenumbers, cm⁻¹: 34, 53, 63, 80, 140, 193, 210, 230, 256, 296, 340, 416, 436, 466, 500, 519, 535, 545, 623, 639, 677, 701, 727, 767, 796, 843, 865, 867, 876, 939, 957, 974, 983, 995, 1031, 1062, 1080, 1126, 1135, 1191, 1205, 1260, 1311, 1333, 1343, 1383, 1397, 1438, 1466, 1480, 1536, 1580, 1607, 1650, 1651, 2668, 3188, 3202, 3235, 3235, 3250, 3267, 3665
Zero-point energy: 434 kJ/mol
Entropy at 298.15 K (vibrations below 60 cm^-1 counted as 60): 477.5 J/(mol K)
Rotational constants (GHz): 2.024, 0.200, 0.184

O=C(Nc1cc[nH]c1)N[C@H]1CNCC[C@H]2C[C@@H]3OCC[C@H]3[C@H]21, C16H24N4O2

Vibrational wavenumbers, cm⁻¹: 27, 33, 39, 68, 83, 86, 121, 127, 139, 165, 203, 207, 251, 298, 306, 310, 317, 322, 354, 361, 380, 409, 444, 451, 458, 478, 522, 552, 579, 621, 628, 648, 691, 691, 734, 758, 763, 769, 775, 782, 803, 833, 840, 845, 862, 902, 904, 933, 938, 958, 973, 988, 997, 1004, 1024, 1039, 1053, 1059, 1081, 1087, 1095, 1104, 1142, 1144, 1152, 1165, 1166, 1186, 1199, 1209, 1213, 1220, 1232, 1246, 1264, 1274, 1282, 1293, 1298, 1306, 1311, 1326, 1338, 1348, 1363, 1365, 1375, 1378, 1394, 1397, 1402, 1412, 1417, 1424, 1430, 1481, 1486, 1486, 1497, 1505, 1506, 1510, 1520, 1529, 1531, 1592, 1636, 1748, 2988, 3007, 3014, 3035, 3043, 3043, 3052, 3054, 3056, 3057, 3066, 3070, 3081, 3092, 3104, 3109, 3113, 3244, 3278, 3316, 3520, 3626, 3650, 3705
Zero-point energy: 1054 kJ/mol
Entropy at 298.15 K (vibrations below 60 cm^-1 counted as 60): 598.1 J/(mol K)
Rotational constants (GHz): 0.581, 0.135, 0.117